Computed tautomers (isolated molecules, 298.15 K, machine-learned potential, ±0.03 eV)

tautomer A: tautomer B | ΔH (A to B) (eV) | ΔG (A to B) (eV) | B at equilibrium (%)
CCCN=C(O)c1cccc(SC)c1: CCCNC(=O)c1cccc(SC)c1 | -0.584 | -0.583 | >99
CCCN=C(O)c1cccc([N+](=O)[O-])c1: CCCNC(=O)c1cccc([N+](=O)[O-])c1 | -0.571 | -0.585 | >99
CCN=C(O)c1cccc(Br)c1: CCNC(=O)c1cccc(Br)c1 | -0.584 | -0.592 | >99
CCN=C(O)c1cccc(C(C)C)c1: CCNC(=O)c1cccc(C(C)C)c1 | -0.602 | -0.605 | >99
CCN=C(O)c1cccc(C=O)c1: CCNC(=O)c1cccc(C=O)c1 | -0.588 | -0.592 | >99
CCN=C(O)c1cccc(CC)c1: CCNC(=O)c1cccc(CC)c1 | -0.597 | -0.600 | >99